Tautomeric equilibria (calculated, gas phase, 298.15 K, ±0.7 kcal/mol)

tautomer A: tautomer B | ΔH (A to B) (kcal/mol) | ΔG (A to B) (kcal/mol)
CCc1ccc2[nH]c(C(F)(F)F)nc2c1: CCc1ccc2nc(C(F)(F)F)[nH]c2c1 | -0.2 | -0.1